Conformers (calculated, isolated molecules, atoms numbered as in the SMILES, hydrogens last, ±0.4 kJ/mol):

**O=C(NCN1CCC[C@H](/C=N/O)[C@@H]1Cl)n1cnnn1**

conformer,shape,relative energy (kJ/mol)
1,O1-C2-N3-C4 -5°; C2-N3-C4-N5 -100°; N3-C4-N5-C6 57°; C8-C9-C10-N11 126°; C10-N11-O12-H31 179°; C4 on N5 equatorial; C10 on C9 equatorial; Cl14 on C13 axial,0.00
2,O1-C2-N3-C4 4°; C2-N3-C4-N5 109°; N3-C4-N5-C6 -73°; C8-C9-C10-N11 127°; C10-N11-O12-H31 -180°; C4 on N5 equatorial; C10 on C9 equatorial; Cl14 on C13 axial,6.18
3,O1-C2-N3-C4 -6°; C2-N3-C4-N5 -78°; N3-C4-N5-C6 -76°; C8-C9-C10-N11 121°; C10-N11-O12-H31 180°; C4 on N5 equatorial; C10 on C9 equatorial; Cl14 on C13 axial,7.94
4,O1-C2-N3-C4 -3°; C2-N3-C4-N5 -120°; N3-C4-N5-C6 -161°; C8-C9-C10-N11 123°; C10-N11-O12-H31 180°; C4 on N5 equatorial; C10 on C9 equatorial; Cl14 on C13 axial,10.04

**O=C(NCN1CCC[C@H](/C=N\O)[C@H]1Cl)n1cnnn1**

conformer,shape,relative energy (kJ/mol)
1,O1-C2-N3-C4 -12°; C2-N3-C4-N5 -72°; N3-C4-N5-C6 162°; C8-C9-C10-N11 166°; C10-N11-O12-H31 -178°; C4 on N5 equatorial; C10 on C9 axial; Cl14 on C13 axial,0.00
2,O1-C2-N3-C4 6°; C2-N3-C4-N5 79°; N3-C4-N5-C6 76°; C8-C9-C10-N11 162°; C10-N11-O12-H31 -180°; C4 on N5 equatorial; C10 on C9 axial; Cl14 on C13 axial,3.49
3,O1-C2-N3-C4 -4°; C2-N3-C4-N5 -78°; N3-C4-N5-C6 165°; C8-C9-C10-N11 168°; C10-N11-O12-H31 -179°,22.20
4,O1-C2-N3-C4 -155°; C2-N3-C4-N5 88°; N3-C4-N5-C6 -59°; C8-C9-C10-N11 80°; C10-N11-O12-H31 178°; C4 on N5 equatorial; C10 on C9 axial; Cl14 on C13 axial,22.56
5,O1-C2-N3-C4 6°; C2-N3-C4-N5 153°; N3-C4-N5-C6 149°; C8-C9-C10-N11 -76°; C10-N11-O12-H31 -173°; hydrogen bond N3-H···O12 2.13 Å,23.30